**Computed geometry (isolated molecules, Å, at the energy minimum)**

CC(=O)Sc1c(C=O)n[nH]c1F, C6H5FN2O2S

17
CC(=O)Sc1c(C=O)n[nH]c1F
C -0.638 2.774 1.481
C -0.511 1.643 0.500
O -0.128 1.751 -0.630
S -0.956 0.062 1.238
C -0.417 -0.996 -0.029
C 0.893 -1.235 -0.528
C 2.174 -0.628 -0.142
O 2.289 0.228 0.705
N 0.902 -2.142 -1.502
N -0.384 -2.500 -1.645
C -1.185 -1.833 -0.793
F -2.480 -2.050 -0.795
H -1.434 2.590 2.200
H -0.817 3.698 0.940
H 0.305 2.850 2.021
H 3.038 -1.024 -0.697
H -0.652 -3.188 -2.326

Rotational constants (GHz): 1.208, 0.723, 0.524

CC(=O)Sc1cccc(P(C)C)n1, C9H12NOPS

25
CC(=O)Sc1cccc(P(C)C)n1
C 2.347 3.495 0.115
C 1.451 2.365 0.547
O 0.261 2.453 0.671
S 2.370 0.849 0.834
C 1.009 -0.254 1.121
C 0.820 -0.789 2.393
C -0.245 -1.657 2.580
C -1.076 -1.935 1.502
C -0.811 -1.346 0.266
P -1.927 -1.673 -1.167
C -0.652 -2.038 -2.435
C -2.281 0.072 -1.617
N 0.234 -0.525 0.078
H 3.344 3.397 0.540
H 2.431 3.465 -0.971
H 1.896 4.437 0.410
H 1.485 -0.520 3.200
H -0.430 -2.098 3.549
H -1.923 -2.598 1.603
H -1.130 -2.057 -3.413
H -0.217 -3.019 -2.249
H 0.135 -1.284 -2.425
H -2.767 0.090 -2.592
H -1.363 0.657 -1.650
H -2.960 0.511 -0.888

Rotational constants (GHz): 0.926, 0.422, 0.342

CC(=O)Sc1cnnnc1S(N)(=O)=O, C5H6N4O3S2

20
CC(=O)Sc1cnnnc1S(N)(=O)=O
C 0.445 -2.035 2.480
C 0.029 -1.395 1.192
O -1.050 -0.910 0.980
S 1.358 -1.391 -0.016
C 0.620 -0.389 -1.255
C 0.509 -0.898 -2.546
N -0.083 -0.244 -3.540
N -0.639 0.934 -3.303
N -0.528 1.503 -2.123
C 0.111 0.896 -1.119
S 0.187 1.958 0.337
N -1.352 2.079 0.822
O 0.910 1.265 1.348
O 0.595 3.231 -0.136
H 1.194 -2.809 2.321
H 0.884 -1.250 3.097
H -0.429 -2.441 2.980
H 0.900 -1.876 -2.792
H -1.925 2.585 0.161
H -1.738 1.188 1.111

Rotational constants (GHz): 0.741, 0.604, 0.400

CC(=O)Sc1cnoc1, C5H5NO2S

14
CC(=O)Sc1cnoc1
C 2.495 -1.239 0.632
C 1.111 -0.651 0.601
O 0.425 -0.472 1.569
S 0.584 -0.229 -1.063
C -0.946 0.521 -0.714
C -2.112 -0.036 -0.114
N -3.088 0.826 -0.057
O -2.591 1.998 -0.634
C -1.324 1.791 -1.003
H 2.783 -1.647 -0.334
H 2.536 -2.008 1.398
H 3.192 -0.445 0.898
H -2.253 -1.027 0.282
H -0.813 2.618 -1.462

Rotational constants (GHz): 3.685, 0.856, 0.765

CC(=O)Sc1nnns1, C3H3N3OS2

12
CC(=O)Sc1nnns1
C -0.816 -1.433 1.987
C -0.071 -0.782 0.857
O 1.076 -1.014 0.575
S -1.067 0.408 -0.019
C 0.067 1.017 -1.185
N -0.346 1.952 -2.008
N 0.647 2.321 -2.860
N 1.757 1.709 -2.705
S 1.694 0.587 -1.464
H -1.893 -1.332 1.875
H -0.537 -2.482 2.032
H -0.512 -0.952 2.916

Rotational constants (GHz): 3.157, 0.842, 0.667